Calculated bond dissociation enthalpies (isolated molecules, 298.15 K, some bonds left out, machine-learned potential, ±0.5 kcal/mol)

COCC1(OC)CCC2NCCC2C1

bond: radicals formed; bond dissociation enthalpy (kcal/mol)
- C-H: COCC1(OC)[CH]C2CCNC2CC1 + hydrogen atom ([H]); 99.8
- C-H: COCC1(OC)[CH]CC2NCCC2C1 + hydrogen atom ([H]); 99.6
- C-H: COCC1(OC)CCC2NC[CH]C2C1 + hydrogen atom ([H]); 99.2
- C-H: COCC1(OC)C[CH]C2NCCC2C1 + hydrogen atom ([H]); 99.0
- C-H: [CH2]OCC1(OC)CCC2NCCC2C1 + hydrogen atom ([H]); 97.2
- C-H: COCC1(OC)CCC2NCC[C]2C1 + hydrogen atom ([H]); 95.9
- C-H: CO[CH]C1(OC)CCC2NCCC2C1 + hydrogen atom ([H]); 95.0
- C-H: [CH2]OC1(COC)CCC2NCCC2C1 + hydrogen atom ([H]); 95.0
- N-H: COCC1(OC)CCC2[N]CCC2C1 + hydrogen atom ([H]); 92.7
- C-H: COCC1(OC)CCC2N[CH]CC2C1 + hydrogen atom ([H]); 91.6
- C-H: COCC1(OC)CC[C]2NCCC2C1 + hydrogen atom ([H]); 90.7
- C-O: methoxy radical (C[O]) + [CH2]C1(OC)CCC2NCCC2C1; 86.0
- C-O: COC[C]1CCC2NCCC2C1 + methoxy radical (C[O]); 85.8
- C-C: [CH2]OC + CO[C]1CCC2NCCC2C1; 82.7
- C-O: methyl radical ([CH3]) + COC1(C[O])CCC2NCCC2C1; 82.7
- C-O: COCC1([O])CCC2NCCC2C1 + methyl radical ([CH3]); 80.5

C#CC=Cc1cccc(CF)c1

- C-C: [C]#C + [CH]=Cc1cccc(CF)c1; 138.7
- C-H: [C]#CC=Cc1cccc(CF)c1 + hydrogen atom ([H]); 128.2
- C-C: [CH]=CC#C + FCc1c[c]ccc1; 119.2
- C-H: C#CC=Cc1cc[c]c(CF)c1 + hydrogen atom ([H]); 113.0
- C-H: C#CC=Cc1c[c]cc(CF)c1 + hydrogen atom ([H]); 112.9
- C-H: C#CC=Cc1[c]ccc(CF)c1 + hydrogen atom ([H]); 112.5
- C-H: C#CC=Cc1[c]c(CF)ccc1 + hydrogen atom ([H]); 112.0
- C-H: C#CC=[C]c1cccc(CF)c1 + hydrogen atom ([H]); 106.5
- C-C: C#CC=Cc1c[c]ccc1 + [CH2]F; 103.4
- C-H: C#C[C]=Cc1cccc(CF)c1 + hydrogen atom ([H]); 100.9
- C-F: C#CC=Cc1cccc([CH2])c1 + fluorine atom ([F]); 99.0
- C-H: C#CC=Cc1cccc([CH]F)c1 + hydrogen atom ([H]); 87.2

CC(=O)CNC(=O)OCS

- N-H: CC(=O)C[N]C(=O)OCS + hydrogen atom ([H]); 110.1
- C-N: CC(=O)C[NH] + O=[C]OCS; 103.6
- C-O: CC(=O)CN[C]=O + [O]CS; 99.3
- C-H: CC(=O)CNC(=O)O[CH]S + hydrogen atom ([H]); 96.9
- C-H: [CH2]C(=O)CNC(=O)OCS + hydrogen atom ([H]); 96.3
- C-N: [CH2]C(C)=O + [NH]C(=O)OCS; 92.3
- S-H: CC(=O)CNC(=O)OC[S] + hydrogen atom ([H]); 87.9
- C-C: methyl radical ([CH3]) + O=[C]CNC(=O)OCS; 87.0
- C-O: CC(=O)CNC([O])=O + [CH2]S; 83.8
- C-C: acetyl radical (C[C]=O) + [CH2]NC(=O)OCS; 78.5
- C-S: [CH2]OC(=O)NCC(C)=O + sulfanyl radical ([SH]); 74.8

CC(C)CC(=O)C(=O)O

- C-O: CC(C)CC(=O)[C]=O + hydroxyl radical ([OH]); 107.7
- C-H: [CH2]C(C)CC(=O)C(=O)O + hydrogen atom ([H]); 102.1
- C-H: C[C](C)CC(=O)C(=O)O + hydrogen atom ([H]); 96.0
- C-H: CC(C)[CH]C(=O)C(=O)O + hydrogen atom ([H]); 89.6
- C-C: [CH2]C(C)C + O=[C]C(=O)O; 88.5
- C-C: methyl radical ([CH3]) + C[CH]CC(=O)C(=O)O; 88.0
- C-C: isopropyl radical (C[CH]C) + [CH2]C(=O)C(=O)O; 81.1
- C-C: CC(C)C[C]=O + O=[C]O; 81.0

Nc1ccc(N)s1

- C-H: Nc1[c]cc(N)s1 + hydrogen atom ([H]); 115.4
- C-N: amino radical ([NH2]) + Nc1cc[c]s1; 103.8
- N-H: [NH]c1ccc(N)s1 + hydrogen atom ([H]); 75.9

CC12CCCC1(COC(=O)O)CNCC2NN

- C-O: CC12CCCC1(CO[C]=O)CNCC2NN + hydroxyl radical ([OH]); 111.4
- O-H: CC12CCCC1(COC([O])=O)CNCC2NN + hydrogen atom ([H]); 108.3
- C-O: CC12CCCC1(C[O])CNCC2NN + O=[C]O; 100.9
- C-H: [CH2]C12CCCC1(COC(=O)O)CNCC2NN + hydrogen atom ([H]); 100.0
- C-H: CC12CCCC1([CH]OC(=O)O)CNCC2NN + hydrogen atom ([H]); 97.3
- C-H: CC12C[CH]CC1(COC(=O)O)CNCC2NN + hydrogen atom ([H]); 95.8
- C-H: CC12CCCC1(COC(=O)O)CNC[C]2NN + hydrogen atom ([H]); 95.7
- C-H: CC12[CH]CCC1(COC(=O)O)CNCC2NN + hydrogen atom ([H]); 95.4
- C-H: CC12CC[CH]C1(COC(=O)O)CNCC2NN + hydrogen atom ([H]); 95.3
- N-H: CC12CCCC1(COC(=O)O)C[N]CC2NN + hydrogen atom ([H]); 95.3
- C-H: CC12CCCC1(COC(=O)O)CN[CH]C2NN + hydrogen atom ([H]); 92.4
- C-H: CC12CCCC1(COC(=O)O)[CH]NCC2NN + hydrogen atom ([H]); 91.9
- C-O: [CH2]C12CCCC1(C)C(NN)CNC2 + [O]C(=O)O; 88.7
- C-C: CC12CCC[C]1CNCC2NN + [CH2]OC(=O)O; 85.7
- N-H: CC12CCCC1(COC(=O)O)CNCC2N[NH] + hydrogen atom ([H]); 80.2
- C-C: methyl radical ([CH3]) + NNC1CNCC2(COC(=O)O)CCC[C]12; 80.1
- N-H: CC12CCCC1(COC(=O)O)CNCC2[N]N + hydrogen atom ([H]); 77.0
- C-N: CC12[CH]CNCC1(COC(=O)O)CCC2 + [NH]N; 64.6
- N-N: CC12CCCC1(COC(=O)O)CNCC2[NH] + amino radical ([NH2]); 63.2

CS(=O)(=O)COC(=O)NCC=O

- N-H: CS(=O)(=O)COC(=O)[N]CC=O + hydrogen atom ([H]); 110.7
- C-N: CS(=O)(=O)CO[C]=O + [NH]CC=O; 104.6
- C-H: [CH2]S(=O)(=O)COC(=O)NCC=O + hydrogen atom ([H]); 104.6
- C-O: CS(=O)(=O)C[O] + O=[C]NCC=O; 100.3
- C-H: CS(=O)(=O)[CH]OC(=O)NCC=O + hydrogen atom ([H]); 99.3
- C-H: CS(=O)(=O)COC(=O)NC[C]=O + hydrogen atom ([H]); 91.9
- C-N: CS(=O)(=O)COC([NH])=O + [CH2]C=O; 91.2
- C-O: [CH2]S(C)(=O)=O + [O]C(=O)NCC=O; 88.9
- C-H: CS(=O)(=O)COC(=O)N[CH]C=O + hydrogen atom ([H]); 81.4
- C-C: [CH2]NC(=O)OCS(C)(=O)=O + formyl radical ([CH]=O); 77.9
- C-S: methyl radical ([CH3]) + O=CCNC(=O)OC[S](=O)=O; 71.9
- C-S: C[S](=O)=O + [CH2]OC(=O)NCC=O; 67.7

CSc1ccc([N+](=O)[O-])cc1Cc1ccccc1

- C-H: CSc1c[c]c([N+](=O)[O-])cc1Cc1ccccc1 + hydrogen atom ([H]); 115.6
- C-H: CSc1ccc([N+](=O)[O-])[c]c1Cc1ccccc1 + hydrogen atom ([H]); 114.8
- C-H: CSc1ccc([N+](=O)[O-])cc1Cc1cc[c]cc1 + hydrogen atom ([H]); 113.0
- C-H: CSc1ccc([N+](=O)[O-])cc1Cc1[c]cccc1 + hydrogen atom ([H]); 112.7
- C-H: CSc1ccc([N+](=O)[O-])cc1Cc1c[c]ccc1 + hydrogen atom ([H]); 112.6
- C-H: CSc1[c]cc([N+](=O)[O-])cc1Cc1ccccc1 + hydrogen atom ([H]); 112.1
- C-H: [CH2]Sc1ccc([N+](=O)[O-])cc1Cc1ccccc1 + hydrogen atom ([H]); 93.7
- C-C: [CH2]c1cc([N+](=O)[O-])ccc1SC + phenyl radical ([c]1ccccc1); 92.2
- C-C: CSc1[c]cc([N+](=O)[O-])cc1 + benzyl radical ([CH2]c1ccccc1); 90.8
- C-S: C[S] + O=[N+]([O-])c1cc[c]c(Cc2ccccc2)c1; 87.3
- C-H: CSc1ccc([N+](=O)[O-])cc1[CH]c1ccccc1 + hydrogen atom ([H]); 83.9
- C-N: CSc1cc[c]cc1Cc1ccccc1 + O=[N+][O-]; 73.4
- C-S: methyl radical ([CH3]) + O=[N+]([O-])c1ccc([S])c(Cc2ccccc2)c1; 68.9